Calculated bond dissociation enthalpy by substituent (gas phase, 298.15 K, ±0.5 kcal/mol):

substituent: molecule | product | bond dissociation enthalpy (kcal/mol)
- benzyl: OCC1CN(Cc2ccccc2)CCO1 | OC[C]1CN(Cc2ccccc2)CCO1 + [H] | 96.9
- trifluoromethyl: OCC1CN(C(F)(F)F)CCO1 | OC[C]1CN(C(F)(F)F)CCO1 + [H] | 97.2
- methoxy: CON1CCOC(CO)C1 | CON1CCO[C](CO)C1 + [H] | 96.9
- ethynyl: C#CN1CCOC(CO)C1 | C#CN1CCO[C](CO)C1 + [H] | 97.1
- cyano: N#CN1CCOC(CO)C1 | N#CN1CCO[C](CO)C1 + [H] | 97.2
- phenyl: OCC1CN(c2ccccc2)CCO1 | OC[C]1CN(c2ccccc2)CCO1 + [H] | 96.8
- H: OCC1CNCCO1 | OC[C]1CNCCO1 + [H] | 96.9
- ethyl: CCN1CCOC(CO)C1 | CCN1CCO[C](CO)C1 + [H] | 97.4
- carboxy: O=C(O)N1CCOC(CO)C1 | O=C(O)N1CCO[C](CO)C1 + [H] | 96.9
- chloro: OCC1CN(Cl)CCO1 | OC[C]1CN(Cl)CCO1 + [H] | 97.0
- mercapto: OCC1CN(S)CCO1 | OC[C]1CN(S)CCO1 + [H] | 96.9
- cyclopropyl: OCC1CN(C2CC2)CCO1 | OC[C]1CN(C2CC2)CCO1 + [H] | 96.6
- methylsulfonyl: CS(=O)(=O)N1CCOC(CO)C1 | CS(=O)(=O)N1CCO[C](CO)C1 + [H] | 97.5
- methoxycarbonyl: COC(=O)N1CCOC(CO)C1 | COC(=O)N1CCO[C](CO)C1 + [H] | 96.9
- dimethylamino: CN(C)N1CCOC(CO)C1 | CN(C)N1CCO[C](CO)C1 + [H] | 97.9
- amino: NN1CCOC(CO)C1 | NN1CCO[C](CO)C1 + [H] | 96.6
- carbamoyl: NC(=O)N1CCOC(CO)C1 | NC(=O)N1CCO[C](CO)C1 + [H] | 97.0
- methylthio: CSN1CCOC(CO)C1 | CSN1CCO[C](CO)C1 + [H] | 97.1
- hydroxymethyl: OCC1CN(CO)CCO1 | OC[C]1CN(CO)CCO1 + [H] | 96.7
- hydroxy: OCC1CN(O)CCO1 | OC[C]1CN(O)CCO1 + [H] | 96.9

- tert-butyl: COC(=O)CCCC(C)(C)C | COC(=O)C[CH]CC(C)(C)C + [H] | 98.8
- formyl: COC(=O)CCCC=O | COC(=O)C[CH]CC=O + [H] | 100.3
- acetamido: COC(=O)CCCNC(C)=O | COC(=O)C[CH]CNC(C)=O + [H] | 100.0
- cyanomethyl: COC(=O)CCCCC#N | COC(=O)C[CH]CCC#N + [H] | 100.1
- bromo: COC(=O)CCCBr | COC(=O)C[CH]CBr + [H] | 97.5
- methoxycarbonyl: COC(=O)CCCC(=O)OC | COC(=O)C[CH]CC(=O)OC + [H] | 100.0
- aminomethyl: COC(=O)CCCCN | COC(=O)C[CH]CCN + [H] | 99.3
- hydroxy: COC(=O)CCCO | COC(=O)C[CH]CO + [H] | 99.2
- H: CCCC(=O)OC | C[CH]CC(=O)OC + [H] | 99.2
- carbamoyl: COC(=O)CCCC(N)=O | COC(=O)C[CH]CC(N)=O + [H] | 99.4
- carboxy: COC(=O)CCCC(=O)O | COC(=O)C[CH]CC(=O)O + [H] | 100.1
- acetoxy: COC(=O)CCCOC(C)=O | COC(=O)C[CH]COC(C)=O + [H] | 101.1
- cyano: COC(=O)CCCC#N | COC(=O)C[CH]CC#N + [H] | 101.1
- methylthio: COC(=O)CCCSC | COC(=O)C[CH]CSC + [H] | 98.5
- trifluoromethyl: COC(=O)CCCC(F)(F)F | COC(=O)C[CH]CC(F)(F)F + [H] | 100.4
- cyclopropyl: COC(=O)CCCC1CC1 | COC(=O)C[CH]CC1CC1 + [H] | 99.6
- dimethylamino: COC(=O)CCCN(C)C | COC(=O)C[CH]CN(C)C + [H] | 100.0
- amino: COC(=O)CCCN | COC(=O)C[CH]CN + [H] | 100.4
- benzyl: COC(=O)CCCCc1ccccc1 | COC(=O)C[CH]CCc1ccccc1 + [H] | 99.5
- mercapto: COC(=O)CCCS | COC(=O)C[CH]CS + [H] | 98.8

- nitro: N#Cc1ccc([N+](=O)[O-])cc1 | N#Cc1c[c]c([N+](=O)[O-])cc1 + [H] | 116.3
- H: N#Cc1ccccc1 (benzonitrile) | N#Cc1c[c]ccc1 + [H] | 113.4
- cyano: N#Cc1ccc(C#N)cc1 | N#Cc1[c]cc(C#N)cc1 + [H] | 115.3
- nitrosooxy: N#Cc1ccc(ON=O)cc1 | N#Cc1c[c]c(ON=O)cc1 + [H] | 114.4
- vinyl: C=Cc1ccc(C#N)cc1 | C=Cc1[c]cc(C#N)cc1 + [H] | 113.6
- carbamoyl: N#Cc1ccc(C(N)=O)cc1 | N#Cc1c[c]c(C(N)=O)cc1 + [H] | 111.5
- aminomethyl: N#Cc1ccc(CN)cc1 | N#Cc1c[c]c(CN)cc1 + [H] | 113.6
- cyclopropyl: N#Cc1ccc(C2CC2)cc1 ((4-cyanophenyl)cyclopropane) | N#Cc1c[c]c(C2CC2)cc1 + [H] | 112.7
- isopropyl: CC(C)c1ccc(C#N)cc1 | CC(C)c1[c]cc(C#N)cc1 + [H] | 112.6
- 4-methoxyphenyl: COc1ccc(-c2ccc(C#N)cc2)cc1 | COc1ccc(-c2[c]cc(C#N)cc2)cc1 + [H] | 113.0
- acetamido: CC(=O)Nc1ccc(C#N)cc1 | CC(=O)Nc1[c]cc(C#N)cc1 + [H] | 113.7
- acetyl: CC(=O)c1ccc(C#N)cc1 | CC(=O)c1[c]cc(C#N)cc1 + [H] | 112.5
- mercapto: N#Cc1ccc(S)cc1 | N#Cc1c[c]c(S)cc1 + [H] | 113.5
- formyl: N#Cc1ccc(C=O)cc1 | N#Cc1c[c]c(C=O)cc1 + [H] | 114.0
- oxiranyl: N#Cc1ccc(C2CO2)cc1 ((4-cyanophenyl)oxirane) | N#Cc1c[c]c(C2CO2)cc1 + [H] | 114.6
- hydroxymethyl: N#Cc1ccc(CO)cc1 | N#Cc1c[c]c(CO)cc1 + [H] | 113.1
- fluoro: N#Cc1ccc(F)cc1 | N#Cc1c[c]c(F)cc1 + [H] | 116.0
- methylsulfinyl: CS(=O)c1ccc(C#N)cc1 | CS(=O)c1[c]cc(C#N)cc1 + [H] | 113.3
- methoxymethyl: COCc1ccc(C#N)cc1 | COCc1[c]cc(C#N)cc1 + [H] | 113.3
- fluoromethyl: N#Cc1ccc(CF)cc1 | N#Cc1c[c]c(CF)cc1 + [H] | 113.3